## Conformers (calculated, gas phase, atoms numbered as in the SMILES, hydrogens last, ±0.004 eV)

### CN(C)C#CCS(C)(=O)=O

conformer	shape	energy above the lowest (eV)
1	C5-C6-S7-C8 56°	0.000
2	C5-C6-S7-C8 57°	0.000
3	C5-C6-S7-C8 180°	0.078
4	C5-C6-S7-C8 178°	0.100

### CN(C)C#CCc1ccncc1

conformer	shape	energy above the lowest (eV)
1	C5-C6-C7-C8 179°	0.000
2	C5-C6-C7-C8 90°	0.044
3	C5-C6-C7-C8 -90°	0.046
4	C5-C6-C7-C8 -91°	0.049

### CN(C)CC#CC(F)(F)F

conformer	shape	energy above the lowest (eV)
1	C1-N2-C4-C5 -62°	0.000
2	C1-N2-C4-C5 173°	0.046

### CN(C)CC#CC(N)=O

conformer	shape	energy above the lowest (eV)
1	C1-N2-C4-C5 62°; C6-C7-N8-H18 179°	0.000
2	C1-N2-C4-C5 62°; C6-C7-N8-H18 179°	0.017
3	C1-N2-C4-C5 173°; C6-C7-N8-H18 -8°	0.044
4	C1-N2-C4-C5 63°; C6-C7-N8-H18 4°	0.051